**Acidities (calculated, gas phase, 298.15 K, from a machine-learned potential, ±2 kJ/mol)**

**C=Cc1cc(C=C)nc(S(C)(=O)=O)c1**

ion formed                         atom  deprotonation enthalpy (kJ/mol)
C=Cc1cc(C=C)nc(S([CH2-])(=O)=O)c1  C     1516.4

**C=Cc1cc(CN)nc(C(=O)O)c1**

ion formed                   atom  deprotonation enthalpy (kJ/mol)
C=Cc1cc(CN)nc(C(=O)[O-])c1   O     1430.6
C=Cc1cc(C[NH-])nc(C(=O)O)c1  N     1571.9

**C=Cc1cc(CO)cc(S(C)(=O)=O)n1**

ion formed                        atom  deprotonation enthalpy (kJ/mol)
C=Cc1cc(C[O-])cc(S(C)(=O)=O)n1    O     1483.0
C=Cc1cc(CO)cc(S([CH2-])(=O)=O)n1  C     1512.3

**C=Cc1cc(NC(C)=O)cc(C2CC2)n1**

ion formed                        atom  deprotonation enthalpy (kJ/mol)
C=Cc1cc([N-]C(C)=O)cc(C2CC2)n1    N     1429.2
C=Cc1cc(NC([CH2-])=O)cc(C2CC2)n1  C     1508.0

**C=Cc1cc(O)cc(O)n1**

ion formed            atom  deprotonation enthalpy (kJ/mol)
C=Cc1cc([O-])cc(O)n1  O     1408.9
C=Cc1cc(O)cc([O-])n1  O     1444.2

**C=Cc1cc(O)nc(SC)c1**

ion formed             atom  deprotonation enthalpy (kJ/mol)
C=Cc1cc([O-])nc(SC)c1  O     1428.0